Bond dissociation enthalpies of CC1CCN(CO)C1, computed (gas phase, 298.15 K, ±0.02 eV)

bond	radicals formed	bond dissociation enthalpy (eV)
O-H	CC1CCN(C[O])C1 + [H]	4.552
C-H	[CH2]C1CCN(CO)C1 + [H]	4.403
C-H	CC1[CH]CN(CO)C1 + [H]	4.229
C-H	C[C]1CCN(CO)C1 + [H]	4.146
C-H	CC1CCN([CH]O)C1 + [H]	4.042
C-H	CC1C[CH]N(CO)C1 + [H]	3.927
C-H	CC1[CH]N(CO)CC1 + [H]	3.913
C-O	[CH2]N1CCC(C)C1 + [OH]	3.880
C-C	[CH3] + OCN1C[CH]CC1	3.781
C-N	CC1CC[N]C1 + [CH2]O	3.416